A distorted molecule, calculated positions (pm) and forces (nN, ±0.014). Atoms in the order of the SMILES, hydrogens last

CC#C[C@@H](O)/C=C/C(=O)[C@@H]1CO1:

Energy above the relaxed shape: 385 zJ

atom	x (pm)	y (pm)	z (pm)	Fx (nN)	Fy (nN)	Fz (nN)
C1	361.7	77.7	-24.6	0.023	-0.001	-0.078
C2	236.8	101.9	46.7	-0.035	0.004	0.011
C3	134.1	122.7	106.6	-0.023	-0.013	0.007
C4	8.0	150.9	175.9	0.106	0.031	-0.077
O5	-18.9	290.6	182.4	-0.025	-0.066	-0.006
C6	-109.9	79.2	116.2	-0.061	0.425	0.528
C7	-104.9	-4.8	12.6	-2.283	-0.550	-0.293
C8	-228.9	-68.0	-38.5	-9.029	2.430	4.116
O9	-372.8	-36.7	18.4	12.792	-2.850	-5.130
C10	-214.2	-168.7	-148.3	-1.495	0.675	0.826
C11	-112.1	-273.6	-137.1	0.092	-0.080	0.049
O12	-94.5	-164.2	-226.1	-0.016	0.229	0.154
H13	357.4	-16.8	-78.6	0.004	0.012	0.019
H14	445.6	73.9	44.6	0.001	-0.004	0.010
H15	380.3	157.0	-96.8	-0.003	-0.018	0.029
H16	17.4	120.4	280.2	-0.017	-0.029	0.035
H17	-19.1	323.9	92.2	-0.008	0.021	-0.011
H18	-205.6	101.3	162.3	0.006	-0.033	-0.066
H19	-11.4	-27.6	-36.7	-0.087	-0.138	-0.159
H20	-305.3	-189.2	-203.2	0.101	-0.037	0.015
H21	-130.7	-369.2	-184.1	-0.038	-0.015	-0.002
H22	-46.2	-273.8	-51.2	-0.003	0.005	0.023